Isomers, calculated (isolated molecules, 298.15 K, ±0.8 kJ/mol)

**C7H12O**

| isomer | enthalpy above the lowest of these (kJ/mol) |
| --- | --- |
| C1C[C@@H]2COC[C@@H]2C1 | 0.0 |
| C1C[C@@H]2COC[C@H]2C1 | 45.3 |

**C6H11NO**

| isomer | enthalpy above the lowest of these (kJ/mol) |
| --- | --- |
| C=CC/N=C(\C)OC | 0.0 |
| C=CC/N=C(/C)OC | 18.5 |

**C6H9NO3**

| isomer | enthalpy above the lowest of these (kJ/mol) |
| --- | --- |
| CO/C=C(\C1CC1)[N+](=O)[O-] | 0.0 |
| CO/C=C(/C1CC1)[N+](=O)[O-] | 15.9 |